A distorted molecule, calculated positions (Å) and forces (eV/Å, ±0.009). Atoms in the order of the SMILES, hydrogens last

N#C[C@@H](CO)CCl

Energy above the relaxed shape: 1.66 eV

atom x y z Fx Fy Fz
N1 1.77 -0.48 2.02 -3.65 2.04 -3.54
C2 0.94 -0.03 1.26 7.47 -3.95 7.57
C3 -0.01 0.37 0.42 -6.67 5.70 -3.20
C4 0.55 0.62 -0.95 -1.45 -4.24 -1.90
O5 1.05 -0.72 -1.42 -1.16 1.91 -0.36
C6 -1.32 -0.43 0.45 3.38 -5.57 0.55
Cl7 -2.60 0.06 -0.47 -2.08 1.62 -1.61
H8 -0.45 1.46 0.69 1.31 -1.75 0.09
H9 -0.21 0.90 -1.72 0.37 -0.22 0.92
H10 1.30 1.32 -0.96 1.99 1.68 0.11
H11 1.85 -0.90 -0.96 0.75 -0.09 0.44
H12 -1.00 -1.51 -0.02 -0.69 2.36 1.28
H13 -1.66 -0.68 1.47 0.42 0.53 -0.36